# Calculated enthalpies of isomers of C8H14O (isolated molecules, 298.15 K, machine-learned potential, ±0.018 eV)

| isomer | enthalpy above the lowest of these (eV) |
| --- | --- |
| C/C=C/C(=O)CC(C)C | 0.000 |
| CCC/C=C/C(=O)CC | 0.074 |
| C=C(C)CC(=O)CCC | 0.076 |
| CC/C=C/C(=O)CCC | 0.085 |
| CC(C)CC#CCCO | 1.247 |
| COCC#CCC(C)C | 1.816 |